Conformers, calculated (gas phase, atoms numbered as in the SMILES, hydrogens last, from a machine-learned potential, ±0.004 eV)

C=C[C@H](CN)OC/C=C/c1ccccc1:

conformer,shape,ΔE (eV)
1,C1-C2-C3-C4 -117°; C2-C3-C4-N5 -180°; C3-C4-N5-H22 -65°; C2-C3-O6-C7 -74°; C3-O6-C7-C8 172°,0.000
2,C1-C2-C3-C4 -110°; C2-C3-C4-N5 64°; C3-C4-N5-H22 63°; C2-C3-O6-C7 -68°; C3-O6-C7-C8 -178°,0.027
3,C1-C2-C3-C4 120°; C2-C3-C4-N5 -64°; C3-C4-N5-H22 61°; C2-C3-O6-C7 -153°; C3-O6-C7-C8 72°,0.029
4,C1-C2-C3-C4 -115°; C2-C3-C4-N5 64°; C3-C4-N5-H22 63°; C2-C3-O6-C7 -68°; C3-O6-C7-C8 -175°,0.034
5,C1-C2-C3-C4 -117°; C2-C3-C4-N5 -64°; C3-C4-N5-H22 66°; C2-C3-O6-C7 -72°; C3-O6-C7-C8 171°,0.040

C=C[C@H](CN)OC/C=C\c1ccccc1:

conformer,shape,ΔE (eV)
1,C1-C2-C3-C4 -124°; C2-C3-C4-N5 179°; C3-C4-N5-H22 -63°; C2-C3-O6-C7 -75°; C3-O6-C7-C8 -78°,0.000
2,C1-C2-C3-C4 -117°; C2-C3-C4-N5 179°; C3-C4-N5-H22 -65°; C2-C3-O6-C7 -70°; C3-O6-C7-C8 -175°,0.039
3,C1-C2-C3-C4 -118°; C2-C3-C4-N5 66°; C3-C4-N5-H22 178°; C2-C3-O6-C7 -69°; C3-O6-C7-C8 -72°,0.052
4,C1-C2-C3-C4 -113°; C2-C3-C4-N5 64°; C3-C4-N5-H22 -55°; C2-C3-O6-C7 -68°; C3-O6-C7-C8 -178°,0.085
5,C1-C2-C3-C4 120°; C2-C3-C4-N5 -64°; C3-C4-N5-H22 -54°; C2-C3-O6-C7 -157°; C3-O6-C7-C8 71°,0.092